Bond strengths of Sc1ccnc(Cl)c1, calculated (isolated molecules, 298.15 K, ±0.5 kcal/mol):

bond: radicals formed; bond dissociation enthalpy (kcal/mol)
- C-S: sulfanyl radical, [SH] + Clc1c[c]ccn1; 88.1
- C-Cl: Sc1c[c]ncc1 + chlorine atom, [Cl]; 92.7
- S-H: [S]c1ccnc(Cl)c1 + hydrogen atom, [H]; 84.7
- C-H: Sc1[c]cnc(Cl)c1 + hydrogen atom, [H]; 114.5
- C-H: Sc1c[c]nc(Cl)c1 + hydrogen atom, [H]; 108.4
- C-H: Sc1[c]c(Cl)ncc1 + hydrogen atom, [H]; 114.6